**Electron affinities of radicals (computed, gas phase, 298.15 K, ±0.5 kcal/mol)**

radical: anion | electron affinity (kcal/mol)
[O]CC1CCSCC1: [O-]CC1CCSCC1 | 48.7